Conformers (calculated, isolated molecules, atoms numbered as in the SMILES, hydrogens last, ±0.4 kJ/mol):

C1CC[C@H]2CCCC[C@H]3NCN[C@H]3[C@@H]2SC1:

conformer	shape	relative energy (kJ/mol)
1	differs in other angles	0.0
2	differs in other angles	13.8
3	differs in other angles	20.7
4	differs in other angles	26.2
5	differs in other angles	27.4

C1CC[C@H]2CCCC[C@H]3NCN[C@@H]3[C@@H]2SC1:

conformer	shape	relative energy (kJ/mol)
1	differs in other angles	0.0
2	differs in other angles	22.9
3	differs in other angles	23.8

C1CC[C@H]2CCCC[C@H]3SCN[C@]23CC1:

conformer	shape	relative energy (kJ/mol)
1	differs in other angles	0.0
2	differs in other angles	2.9
3	differs in other angles	7.2
4	differs in other angles	16.0